**Computed bond dissociation enthalpy by substituent (gas phase, 298.15 K, ±0.5 kcal/mol)**

substituent: molecule; product; bond dissociation enthalpy (kcal/mol)
dihydroxyboryl: OCC(CB(O)O)c1ccco1; OC[C](CB(O)O)c1ccco1 + [H]; 82.4
acetoxy: CC(=O)OCC(CO)c1ccco1; CC(=O)OC[C](CO)c1ccco1 + [H]; 84.3
methoxy: COCC(CO)c1ccco1; COC[C](CO)c1ccco1 + [H]; 84.7
H: CC(CO)c1ccco1; C[C](CO)c1ccco1 + [H]; 84.7
4-nitrophenyl: O=[N+]([O-])c1ccc(CC(CO)c2ccco2)cc1; O=[N+]([O-])c1ccc(C[C](CO)c2ccco2)cc1 + [H]; 85.3
hydroxy: OCC(CO)c1ccco1; OC[C](CO)c1ccco1 + [H]; 85.4
2-furyl: OCC(Cc1ccco1)c1ccco1; OC[C](Cc1ccco1)c1ccco1 + [H]; 85.9